Calculated enthalpies of homolysis of NC(=O)C1=CC1 (isolated molecules, 298.15 K, ±1.8 kJ/mol):

bond: radicals formed; enthalpy of homolysis (kJ/mol)
- C-N: amino radical, [NH2] + O=[C]C1=CC1; 390
- C-C: N[C]=O + [C]1=CC1; 405
- N-H: [NH]C(=O)C1=CC1 + hydrogen atom, [H]; 472
- C-H: NC(=O)C1=[C]C1 + hydrogen atom, [H]; 458
- C-H: NC(=O)C1=C[CH]1 + hydrogen atom, [H]; 417